# Calculated reaction enthalpies from bond strengths (isolated molecules, 298.15 K, bond dissociation enthalpies in kJ/mol, ±2 kJ/mol)

OB(O)c1cccs1 (2-dihydroxyborylthiophene) + C (methane) -> CB(O)O + c1ccsc1 (thiophene): ΔH 31.1 kJ/mol
  broken: B-C in OB(O)c1cccs1 (2-dihydroxyborylthiophene) 527.0, C-H in C (methane) 438.0
  formed: B-C in CB(O)O 440.7, C-H in c1ccsc1 (thiophene) 493.2